## Calculated electron affinities of radicals (gas phase, 298.15 K, machine-learned potential, ±0.5 kcal/mol)

{"radical": "N#CC(CBr)C([NH])=O", "anion": "N#CC(CBr)C([NH-])=O", "electron_affinity_kcal_per_mol": 88.4}
{"radical": "N#C[C](CC(=O)O)B(O)O", "anion": "N#C[C-](CC(=O)O)B(O)O", "electron_affinity_kcal_per_mol": 67.2}
{"radical": "N#CC([CH]C(=O)O)B(O)O", "anion": "N#CC([CH-]C(=O)O)B(O)O", "electron_affinity_kcal_per_mol": 64.3}
{"radical": "N#CC(CC([O])=O)B(O)O", "anion": "N#CC(CC(=O)[O-])B(O)O", "electron_affinity_kcal_per_mol": 104.1}
{"radical": "N#CC(CC(=O)O)B([O])O", "anion": "N#CC(CC(=O)O)B([O-])O", "electron_affinity_kcal_per_mol": 87.7}
{"radical": "N#C[C](CC1CO1)C1CCC1", "anion": "N#C[C-](CC1CO1)C1CCC1", "electron_affinity_kcal_per_mol": 37.3}
{"radical": "N#C[C](CC=O)C(F)F", "anion": "N#C[C-](CC=O)C(F)F", "electron_affinity_kcal_per_mol": 63.3}
{"radical": "N#CC([CH]C=O)C(F)F", "anion": "N#CC([CH-]C=O)C(F)F", "electron_affinity_kcal_per_mol": 67.2}
{"radical": "N#C[C](CF)C(N)=O", "anion": "N#C[C-](CF)C(N)=O", "electron_affinity_kcal_per_mol": 69.7}
{"radical": "N#CC(CF)C([NH])=O", "anion": "N#CC(CF)C([NH-])=O", "electron_affinity_kcal_per_mol": 86.7}
{"radical": "N#CC(C[NH])CBr", "anion": "N#CC(C[NH-])CBr", "electron_affinity_kcal_per_mol": 38.0}
{"radical": "N#C[C](COC(F)(F)F)C(=O)O", "anion": "N#C[C-](COC(F)(F)F)C(=O)O", "electron_affinity_kcal_per_mol": 80.2}
{"radical": "N#CC(COC(F)(F)F)C([O])=O", "anion": "N#CC(COC(F)(F)F)C(=O)[O-]", "electron_affinity_kcal_per_mol": 106.1}